Reaction enthalpies from bond strengths (computed, isolated molecules, 298.15 K, bond dissociation enthalpies in kcal/mol, from a machine-learned potential, ±0.4 kcal/mol):

FC1CCOC1 + C (methane) → CC1CCOC1 + F (hydrogen fluoride)
Broken: C-F in FC1CCOC1 113.1, C-H in C (methane) 104.7
Formed: C-C in CC1CCOC1 87.7, F-H in F (hydrogen fluoride) 136.3
ΔH = 217.8 - 224.0 = -6.2 kcal/mol